Bond dissociation enthalpy by substituent (calculated, gas phase, 298.15 K, from a machine-learned potential, ±0.5 kcal/mol)

substituent	molecule	product	bond dissociation enthalpy (kcal/mol)
methylsulfonyl	CS(=O)(=O)COC(=S)CC=O	CS(=O)(=O)CO[C]=S + [CH2]C=O	83.5
acetamido	CC(=O)NCOC(=S)CC=O	CC(=O)NCO[C]=S + [CH2]C=O	80.9
methoxycarbonyl	COC(=O)COC(=S)CC=O	COC(=O)CO[C]=S + [CH2]C=O	82.9
methyl	CCOC(=S)CC=O	CCO[C]=S + [CH2]C=O	80.8
H	COC(=S)CC=O	CO[C]=S + [CH2]C=O	81.2
cyclopropyl	O=CCC(=S)OCC1CC1	[CH2]C=O + S=[C]OCC1CC1	80.5

substituent	molecule	product	bond dissociation enthalpy (kcal/mol)
methyl	CCC(Cl)C(C)(C)C	C[CH]C(Cl)C(C)(C)C + [H]	96.8
hydroxymethyl	CC(C)(C)C(Cl)CCO	CC(C)(C)C(Cl)[CH]CO + [H]	97.9
4-pyridyl	CC(C)(C)C(Cl)Cc1ccncc1	CC(C)(C)C(Cl)[CH]c1ccncc1 + [H]	88.3
methoxycarbonyl	COC(=O)CC(Cl)C(C)(C)C	COC(=O)[CH]C(Cl)C(C)(C)C + [H]	93.9
chloro	CC(C)(C)C(Cl)CCl	CC(C)(C)C(Cl)[CH]Cl + [H]	95.4
hydroxy	CC(C)(C)C(Cl)CO	CC(C)(C)C(Cl)[CH]O + [H]	94.7
H	CC(Cl)C(C)(C)C	[CH2]C(Cl)C(C)(C)C + [H]	100.9

substituent	molecule	product	bond dissociation enthalpy (kcal/mol)
chloro	CC(CCl)CCO	C[CH]CCO + [CH2]Cl	87.9
ethynyl	C#CCC(C)CCO	C#C[CH2] + C[CH]CCO	77.8
tert-butyl	CC(CCO)CC(C)(C)C	C[CH]CCO + [CH2]C(C)(C)C	85.5
acetoxy	CC(=O)OCC(C)CCO	[CH2]OC(C)=O + C[CH]CCO	89.4
nitro	CC(CCO)C[N+](=O)[O-]	C[CH]CCO + [CH2][N+](=O)[O-]	89.8
methylthio	CSCC(C)CCO	[CH2]SC + C[CH]CCO	81.1
hydroxymethyl	CC(CCO)CCO	C[CH]CCO + [CH2]CO	87.7
carbamoyl	CC(CCO)CC(N)=O	C[CH]CCO + [CH2]C(N)=O	87.9
methoxy	COCC(C)CCO	[CH2]OC + C[CH]CCO	86.8
amino	CC(CN)CCO	C[CH]CCO + [CH2]N	83.4
trifluoromethyl	CC(CCO)CC(F)(F)F	C[CH]CCO + [CH2]C(F)(F)F	90.1
hydroxy	CC(CO)CCO	C[CH]CCO + [CH2]O	86.3